# Reaction energies, calculated (isolated molecules, 298.15 K, ±3 kJ/mol)

reaction	ΔH (kJ/mol)	ΔG (kJ/mol)	log10 K
O=C(CC=NO)Nc1cnco1 + ClCl → O=C(CC=NO)Nc1cnc(Cl)o1 + Cl	-107	-105	18.3
O=C(CC=NO)Nc1cnco1 + ClCl → O=C(Nc1cnco1)C(Cl)C=NO + Cl	-99	-99	17.4